## C48 fullerenes with a closed shell (±4 kcal/mol), calculated

cage         pairs of pentagons that share an edge  roundness (shortest over longest axis)  energy above the lowest C48 cage with a closed shell (kcal/mol)
C48 no. 195  8                                      0.87                                    25.9
C48 no. 173  9                                      0.79                                    37.9
C48 no. 133  9                                      0.76                                    48.6
C48 no. 94   10                                     0.77                                    51.2
C48 no. 81   10                                     0.69                                    59.2
C48 no. 77   10                                     0.69                                    65.3
C48 no. 118  10                                     0.72                                    71.5
C48 no. 182  10                                     0.71                                    77.2
C48 no. 54   11                                     0.73                                    80.2
C48 no. 33   11                                     0.70                                    83.9
C48 no. 9    15                                     0.60                                    155.3
C48 no. 16   14                                     0.58                                    156.2

## C54 fullerenes with a closed shell (machine-learned potential, ±0.17 eV)

- C54 no. 14: pairs of pentagons that share an edge 13, roundness (shortest over longest axis) 0.54, energy above the lowest C54 cage with a closed shell 8.28 eV
- C54 no. 57: pairs of pentagons that share an edge 10, roundness (shortest over longest axis) 0.60, energy above the lowest C54 cage with a closed shell 6.90 eV
- C54 no. 179: pairs of pentagons that share an edge 8, roundness (shortest over longest axis) 0.70, energy above the lowest C54 cage with a closed shell 3.72 eV
- C54 no. 480: pairs of pentagons that share an edge 9, roundness (shortest over longest axis) 0.69, energy above the lowest C54 cage with a closed shell 5.33 eV
- C54 no. 471: pairs of pentagons that share an edge 9, roundness (shortest over longest axis) 0.72, energy above the lowest C54 cage with a closed shell 5.34 eV
- C54 no. 412: pairs of pentagons that share an edge 8, roundness (shortest over longest axis) 0.67, energy above the lowest C54 cage with a closed shell 4.12 eV
- C54 no. 495: pairs of pentagons that share an edge 8, roundness (shortest over longest axis) 0.85, energy above the lowest C54 cage with a closed shell 3.44 eV
- C54 no. 569: pairs of pentagons that share an edge 7, roundness (shortest over longest axis) 0.84, energy above the lowest C54 cage with a closed shell 2.51 eV

## C54 fullerenes with a closed shell (machine-learned potential, ±17 kJ/mol)

| cage | pairs of pentagons that share an edge | roundness (shortest over longest axis) | energy above the lowest C54 cage with a closed shell (kJ/mol) |
| --- | --- | --- | --- |
| C54 no. 540 | 4 | 0.82 | 0 |
| C54 no. 556 | 7 | 0.80 | 267 |
| C54 no. 315 | 9 | 0.74 | 430 |
| C54 no. 380 | 9 | 0.74 | 438 |
| C54 no. 220 | 10 | 0.67 | 504 |
| C54 no. 363 | 10 | 0.71 | 550 |
| C54 no. 38 | 11 | 0.64 | 571 |
| C54 no. 88 | 11 | 0.61 | 681 |

## Isomers of C40 with a closed shell (±0.17 eV)

| cage | pairs of pentagons that share an edge | roundness (shortest over longest axis) | energy above the lowest C40 cage with a closed shell (eV) |
| --- | --- | --- | --- |
| C40 no. 7 | 15 | 0.66 | 4.65 |
| C40 no. 37 | 11 | 0.83 | 1.25 |
| C40 no. 16 | 13 | 0.75 | 2.72 |
| C40 no. 23 | 13 | 0.68 | 3.27 |
| C40 no. 31 | 11 | 0.88 | 0.65 |

## Isomers of C44 with a closed shell (from a machine-learned potential, ±17 kJ/mol)

cage,pairs of pentagons that share an edge,roundness (shortest over longest axis),energy above the lowest C44 cage with a closed shell (kJ/mol)
C44 no. 18,12,0.70,340
C44 no. 33,12,0.74,366
C44 no. 77,9,0.84,130
C44 no. 53,12,0.72,376
C44 no. 42,11,0.70,322
C44 no. 38,12,0.68,343
C44 no. 7,14,0.64,480
C44 no. 87,9,0.79,131
C44 no. 11,14,0.61,589
C44 no. 13,14,0.68,465
C44 no. 8,13,0.65,436
C44 no. 72,9,0.85,43
C44 no. 22,11,0.72,273
C44 no. 4,15,0.61,534
C44 no. 40,11,0.72,240
C44 no. 84,10,0.75,250
C44 no. 43,12,0.67,388
C44 no. 44,12,0.69,374
C44 no. 47,10,0.73,205
C44 no. 37,12,0.68,339

## Isomers of C58 with a closed shell (from a machine-learned potential, ±17 kJ/mol)

{"cage": "C58 no. 995", "pairs of pentagons that share an edge": "7", "roundness (shortest over longest axis)": "0.71", "energy above the lowest C58 cage with a closed shell (kJ/mol)": "319"}
{"cage": "C58 no. 325", "pairs of pentagons that share an edge": "9", "roundness (shortest over longest axis)": "0.73", "energy above the lowest C58 cage with a closed shell (kJ/mol)": "375"}
{"cage": "C58 no. 71", "pairs of pentagons that share an edge": "9", "roundness (shortest over longest axis)": "0.63", "energy above the lowest C58 cage with a closed shell (kJ/mol)": "468"}
{"cage": "C58 no. 888", "pairs of pentagons that share an edge": "9", "roundness (shortest over longest axis)": "0.73", "energy above the lowest C58 cage with a closed shell (kJ/mol)": "493"}